Electron affinities of radicals, calculated (gas phase, 298.15 K, ±0.03 eV):

| radical | anion | electron affinity (eV) |
| --- | --- | --- |
| CC(C)(C)c1cc(NS(=O)(=O)C23CCCC2N[N]C3)n[nH]1 | CC(C)(C)c1cc(NS(=O)(=O)C23CCCC2N[N-]C3)n[nH]1 | 0.690 |
| CC(C)(C)c1cc(NS(=O)(=O)C23CCCC2[N]NC3)n[nH]1 | CC(C)(C)c1cc(NS(=O)(=O)C23CCCC2[N-]NC3)n[nH]1 | 0.738 |
| CC(C)(C)c1cc([N]S(=O)(=O)C23CCCC2NNC3)n[nH]1 | CC(C)(C)c1cc([N-]S(=O)(=O)C23CCCC2NNC3)n[nH]1 | 2.966 |
| CC(C)(C)C1=CC(NS(=O)(=O)C23CCCC2NNC3)=N[N]1 | CC(C)(C)c1cc(NS(=O)(=O)C23CCCC2NNC3)n[n-]1 | 3.387 |
| [O]P(=O)(O)OCCl | O=P([O-])(O)OCCl | 4.774 |